**Geometry and vibrations, computed (isolated molecules, Å, at the energy minimum)**

CC[C@@]1([C@H](C)c2nnsn2)CCCS[C@H]1NC(C)=O, C12H20N4OS2

Frequencies (harmonic, cm-1): 27, 50, 52, 67, 75, 79, 81, 126, 162, 165, 189, 200, 221, 224, 249, 253, 278, 292, 311, 330, 347, 358, 375, 437, 466, 480, 512, 559, 579, 591, 611, 624, 639, 668, 699, 725, 775, 794, 814, 844, 854, 876, 898, 906, 948, 973, 988, 998, 1008, 1021, 1047, 1059, 1068, 1075, 1091, 1110, 1120, 1132, 1154, 1182, 1209, 1219, 1233, 1253, 1280, 1294, 1309, 1317, 1331, 1345, 1366, 1382, 1387, 1399, 1407, 1408, 1424, 1425, 1473, 1478, 1483, 1486, 1496, 1497, 1503, 1506, 1508, 1515, 1524, 1540, 1750, 3027, 3034, 3039, 3042, 3053, 3055, 3056, 3069, 3072, 3086, 3093, 3108, 3112, 3122, 3125, 3137, 3137, 3153, 3155, 3635
Zero-point energy: 849 kJ/mol
Entropy at 298.15 K (vibrations below 60 cm^-1 counted as 60): 606.4 J/(mol K)
Rotational constants (GHz): 0.465, 0.235, 0.189

39
CC[C@@]1([C@H](C)c2nnsn2)CCCS[C@H]1NC(C)=O C12H20N4OS2
H -1.37 -1.38 2.60
S -3.62 2.40 1.76
H -0.47 -2.14 0.42
C 0.31 2.47 -0.28
C 1.07 -0.18 -3.00
H 0.24 -1.75 -1.97
H 3.13 -2.10 2.16
H -0.19 3.26 -0.84
H 1.87 0.35 -0.72
H 1.50 -1.23 -4.79
H -1.62 -1.13 -0.44
H -0.82 0.95 -1.29
N 0.72 -0.87 -1.87
C 2.61 -1.28 1.67
C 1.37 -0.86 2.45
N -4.12 1.58 0.41
C 0.63 0.28 1.77
C 0.04 -0.05 0.39
C -0.59 1.23 -0.26
O 1.70 0.86 -2.96
H 1.68 -0.53 3.45
C 0.63 -0.81 -4.29
S 2.18 -1.90 0.03
C -1.93 -1.23 1.68
H -2.54 -0.34 1.80
H -2.61 -2.07 1.57
H 1.34 1.11 1.65
N -3.08 1.19 -0.25
H -0.11 -1.60 -4.16
H 0.49 2.85 0.73
C 1.19 -0.49 -0.56
N -2.03 2.27 1.48
H 1.25 2.27 -0.77
H 0.73 -1.73 2.59
H 3.30 -0.44 1.57
H -0.16 0.65 2.41
H 0.22 -0.03 -4.94
C -1.91 1.58 0.36
C -1.01 -1.19 0.46

CN(Cc1ccco1)C(=O)CC1CCC1, C12H17NO2

Frequencies (harmonic, cm-1): 20, 34, 44, 56, 81, 108, 121, 132, 192, 202, 251, 268, 324, 348, 415, 436, 513, 585, 612, 614, 638, 654, 743, 763, 776, 790, 826, 840, 885, 898, 901, 910, 917, 936, 959, 967, 988, 1008, 1032, 1058, 1102, 1125, 1131, 1150, 1158, 1177, 1196, 1209, 1225, 1247, 1254, 1257, 1268, 1276, 1279, 1295, 1315, 1352, 1384, 1403, 1427, 1448, 1459, 1464, 1483, 1485, 1491, 1505, 1518, 1532, 1544, 1641, 1715, 3019, 3025, 3046, 3048, 3059, 3067, 3074, 3081, 3102, 3109, 3125, 3139, 3154, 3159, 3260, 3271, 3292
Zero-point energy: 720 kJ/mol
Entropy at 298.15 K (vibrations below 60 cm^-1 counted as 60): 516.9 J/(mol K)
Rotational constants (GHz): 1.190, 0.297, 0.270

32
CN(Cc1ccco1)C(=O)CC1CCC1 C12H17NO2
H 4.13 2.53 -1.36
O 0.97 3.27 -1.77
C 0.97 2.77 -0.50
H 0.02 -4.29 2.42
H 0.56 -4.84 0.82
C -0.88 -2.11 1.19
H -2.38 0.50 -1.43
O 0.02 0.45 1.64
H -0.98 3.50 -0.13
C 0.59 -2.59 1.16
H -1.38 -3.68 -0.24
H -0.19 2.72 1.26
C -1.31 -1.00 0.26
H 2.42 3.58 -3.22
N -1.04 1.42 -0.11
C 3.07 2.69 -1.27
C -0.71 0.34 0.66
H 1.27 -2.17 1.89
H -2.40 -0.91 0.25
H -0.92 1.15 -2.20
C 2.23 2.40 -0.15
H -1.00 -1.24 -0.76
H -2.18 2.24 -1.63
H 2.51 1.95 0.79
C 2.25 3.21 -2.22
C -0.34 2.67 0.18
C 0.07 -4.03 1.36
C -1.66 1.31 -1.41
C -1.31 -3.55 0.84
H -2.21 -3.95 1.31
H 1.01 -2.46 0.16
H -1.16 -1.87 2.22

CC(C)[C@@H](C)[C@@]1(Sc2noc(Cl)c2C(=O)CC(=O)O)CNOC1, C14H19ClN2O5S

Frequencies (harmonic, cm-1): 18, 36, 37, 46, 58, 66, 74, 87, 102, 110, 126, 134, 176, 186, 212, 230, 244, 246, 255, 277, 284, 304, 317, 323, 327, 346, 384, 392, 409, 421, 428, 470, 500, 526, 561, 568, 619, 625, 649, 660, 666, 685, 706, 737, 768, 788, 856, 873, 895, 912, 927, 931, 955, 957, 977, 980, 989, 1008, 1025, 1032, 1056, 1065, 1073, 1098, 1158, 1163, 1166, 1177, 1188, 1196, 1223, 1226, 1258, 1266, 1284, 1303, 1324, 1333, 1348, 1371, 1385, 1387, 1400, 1407, 1412, 1419, 1427, 1446, 1450, 1467, 1486, 1492, 1499, 1506, 1513, 1518, 1521, 1528, 1591, 1742, 1820, 3006, 3008, 3029, 3033, 3054, 3073, 3074, 3085, 3102, 3106, 3110, 3112, 3125, 3128, 3132, 3135, 3144, 3424, 3764
Zero-point energy: 866 kJ/mol
Entropy at 298.15 K (vibrations below 60 cm^-1 counted as 60): 680.4 J/(mol K)
Rotational constants (GHz): 0.407, 0.140, 0.119

42
CC(C)[C@@H](C)[C@@]1(Sc2noc(Cl)c2C(=O)CC(=O)O)CNOC1 C14H19ClN2O5S
N -0.61 -2.91 0.51
H -4.07 0.59 -0.26
H 3.42 -0.50 3.78
Cl 2.81 2.19 3.46
H 0.38 -2.95 0.24
H -1.92 -1.48 1.22
H -2.75 2.92 -0.80
O 5.88 0.02 3.37
H -2.53 3.21 -2.52
H -1.07 -0.11 -3.38
H -3.76 -0.53 -1.58
H -0.78 1.73 -1.77
H -0.21 -1.09 1.45
H 6.62 0.54 3.03
O 2.26 -1.89 1.31
C 4.96 -0.02 2.39
C 3.78 -0.85 2.81
H 4.10 -1.89 2.93
C -1.23 -2.04 -1.54
H -1.79 0.93 0.22
O 1.33 2.56 1.41
H -0.42 -2.20 -2.26
C -3.40 -0.20 -0.61
C 2.66 -0.84 1.79
H -3.50 -1.04 0.08
H -2.82 0.15 -3.40
H -3.79 2.12 -1.98
H -1.73 1.38 -4.02
O 5.10 0.52 1.33
S 0.77 -0.34 -1.06
C -1.78 1.30 -1.87
C -1.85 0.63 -3.24
O -1.35 -3.18 -0.68
C -1.97 0.33 -0.68
C -2.77 2.45 -1.78
C 1.20 0.72 0.28
C 2.06 1.65 2.05
C 2.03 0.44 1.42
N 0.80 1.96 0.26
H -2.17 -1.95 -2.08
C -0.95 -0.83 -0.62
C -0.93 -1.52 0.76

NN[C@@]1(F)CC[C@@H](COCNc2ccccc2)C[C@H](/C=N/O)S1, C15H23FN4O2S

Frequencies (harmonic, cm-1): 12, 32, 40, 47, 57, 70, 73, 83, 105, 157, 163, 173, 202, 204, 225, 234, 250, 260, 277, 309, 321, 344, 374, 394, 400, 402, 412, 414, 432, 439, 468, 481, 508, 522, 576, 602, 615, 627, 682, 699, 705, 713, 725, 731, 779, 790, 807, 834, 840, 904, 907, 918, 949, 954, 969, 980, 991, 997, 998, 1014, 1014, 1021, 1045, 1064, 1068, 1093, 1098, 1118, 1127, 1147, 1168, 1172, 1175, 1191, 1200, 1213, 1224, 1245, 1260, 1276, 1282, 1288, 1296, 1301, 1317, 1337, 1339, 1348, 1361, 1382, 1395, 1404, 1410, 1419, 1436, 1447, 1471, 1476, 1480, 1487, 1519, 1520, 1530, 1536, 1544, 1642, 1653, 1694, 1698, 2979, 3013, 3033, 3038, 3044, 3054, 3056, 3060, 3093, 3104, 3107, 3108, 3127, 3169, 3182, 3190, 3199, 3208, 3464, 3524, 3563, 3572, 3843
Zero-point energy: 1010 kJ/mol
Entropy at 298.15 K (vibrations below 60 cm^-1 counted as 60): 660.4 J/(mol K)
Rotational constants (GHz): 0.325, 0.173, 0.141

46
NN[C@@]1(F)CC[C@@H](COCNc2ccccc2)C[C@H](/C=N/O)S1 C15H23FN4O2S
H 3.27 -2.69 -1.58
F -3.48 0.19 0.24
H 3.14 -0.99 -1.10
H 1.72 -2.36 -3.26
O 0.76 1.88 5.68
H 0.16 0.91 1.62
N -1.76 1.74 -0.06
H 2.44 0.92 -1.79
H -0.15 -1.50 -4.19
C 0.06 1.33 3.68
H 1.51 -0.37 0.37
H 1.14 1.41 6.42
C -1.29 -0.61 -0.22
H -0.20 2.38 3.60
C 2.59 -1.84 -1.50
O 1.54 -2.19 -0.61
H -1.63 0.44 -4.54
N -2.65 2.81 0.19
H 0.47 -2.88 1.74
H 1.27 -0.95 3.12
C -0.45 1.77 -3.35
C 0.26 -1.00 2.69
H -0.37 -0.15 -0.57
H -3.61 2.47 0.16
C -0.25 0.43 2.52
C -0.74 0.55 -3.94
H -0.36 -1.49 3.44
C -0.98 -1.87 0.58
C 1.55 0.80 -2.38
N 2.10 -1.54 -2.81
H -1.57 1.68 -1.05
H -0.87 -2.69 -0.14
C -2.11 0.47 0.47
H -1.86 -0.86 -1.11
C 1.25 -0.43 -2.96
H 0.95 2.84 -2.11
H 2.43 -1.65 1.18
C 1.52 -1.45 0.60
H -2.48 3.13 1.13
C 0.70 1.89 -2.57
S -2.06 0.49 2.29
H -1.83 -2.12 1.22
C 0.09 -0.54 -3.74
H -1.10 2.62 -3.49
C 0.30 -1.85 1.42
N 0.58 0.86 4.74

C=CC/C=C(/O)Cc1cccs1, C10H12OS

Frequencies (harmonic, cm-1): 31, 37, 43, 90, 122, 140, 243, 270, 304, 326, 395, 435, 474, 484, 511, 560, 579, 633, 650, 713, 724, 766, 814, 850, 865, 870, 910, 916, 933, 945, 972, 1026, 1050, 1058, 1097, 1119, 1147, 1198, 1221, 1266, 1276, 1299, 1320, 1324, 1354, 1396, 1415, 1446, 1471, 1483, 1491, 1576, 1689, 1756, 3029, 3041, 3057, 3121, 3141, 3154, 3174, 3202, 3225, 3240, 3254, 3772
Zero-point energy: 511 kJ/mol
Entropy at 298.15 K (vibrations below 60 cm^-1 counted as 60): 461.1 J/(mol K)
Rotational constants (GHz): 1.432, 0.538, 0.438

24
C=CC/C=C(/O)Cc1cccs1 C10H12OS
C -0.60 -0.51 -3.47
C 1.06 -1.56 -2.24
O 2.24 0.74 0.03
C 1.18 0.25 0.75
H -2.99 2.16 1.17
C -1.99 1.79 1.34
H 0.95 -1.64 -4.46
H -1.24 2.04 0.60
H 1.94 -2.17 -2.07
H 1.35 -1.85 0.41
C -1.70 1.06 2.41
S -1.01 -0.13 -1.85
C 0.33 -1.01 -1.23
H 1.24 1.86 2.03
C 0.76 0.92 1.82
C 0.53 -1.28 -3.53
H 2.20 0.36 -0.86
C -0.35 0.48 2.74
H -0.29 -1.31 0.80
H -0.43 -0.61 2.76
C 0.62 -1.05 0.24
H -2.49 0.83 3.13
H -0.09 0.77 3.76
H -1.21 -0.16 -4.28

CC[C@@H]1NC(=O)NC1=O, C5H8N2O2

Frequencies (harmonic, cm-1): 64, 100, 134, 186, 248, 296, 374, 397, 518, 559, 579, 634, 660, 752, 770, 800, 856, 937, 986, 1029, 1084, 1118, 1152, 1209, 1276, 1326, 1346, 1366, 1380, 1414, 1429, 1438, 1488, 1511, 1515, 1817, 1854, 3041, 3047, 3054, 3096, 3124, 3130, 3661, 3674
Zero-point energy: 361 kJ/mol
Entropy at 298.15 K (vibrations below 60 cm^-1 counted as 60): 382.3 J/(mol K)
Rotational constants (GHz): 2.489, 1.461, 1.120

17
CC[C@@H]1NC(=O)NC1=O C5H8N2O2
H 0.72 1.65 -1.47
O 0.44 0.39 2.36
H -0.50 -2.09 1.99
H -1.57 0.61 -1.21
N 0.54 -1.06 -0.81
H 2.01 0.19 0.04
C 0.31 1.42 -0.49
H -1.59 2.34 -0.90
C 0.41 -0.29 1.37
N -0.10 -1.56 1.24
C -1.21 1.39 -0.54
C 0.92 0.10 -0.02
H -1.63 1.22 0.45
O -0.32 -3.17 -0.41
C 0.01 -2.07 -0.06
H 0.89 -1.26 -1.72
H 0.66 2.19 0.20